Distorted molecules: calculated forces (eV/Å, ±0.009) and positions (Å); atoms in the order of the SMILES, hydrogens last

FCCO/C=C/Cl

Energy above the relaxed shape: 0.226 eV

atom Fx Fy Fz x y z
F1 -0.192 -1.103 0.606 1.896 -1.464 1.829
C2 1.456 1.063 -0.798 1.778 -0.399 1.008
C3 -1.183 -2.302 0.393 0.409 -0.336 0.426
O4 2.490 0.298 0.716 0.326 0.773 -0.394
C5 -2.773 0.907 -1.068 -0.777 0.970 -1.041
C6 -0.064 -0.677 -0.043 -1.900 0.252 -0.906
Cl7 -0.033 0.130 -0.095 -3.324 0.660 -1.788
H8 -0.156 0.192 -0.150 2.021 0.482 1.601
H9 -0.433 0.097 0.364 2.538 -0.494 0.206
H10 0.356 0.234 -0.598 -0.342 -0.325 1.255
H11 0.175 1.179 0.554 0.218 -1.302 -0.155
H12 0.184 -0.520 0.248 -0.789 1.882 -1.653
H13 0.173 0.501 -0.129 -2.010 -0.674 -0.340

C=C(C)[SiH2]Cc1cccs1

Energy above the relaxed shape: 4.174 eV

atom Fx Fy Fz x y z
C1 -7.066 -0.885 -14.747 -1.559 -0.982 -2.215
C2 2.592 2.069 11.959 -1.258 -1.142 -1.072
C3 -0.463 -4.772 1.430 -1.957 -0.218 0.084
Si4 1.299 -0.113 2.384 0.341 -1.884 -0.692
C5 -4.940 -3.212 9.567 1.791 -0.553 -0.452
C6 2.718 -3.176 -1.708 1.338 0.522 0.559
C7 -1.834 1.032 -0.829 1.246 1.798 0.229
C8 1.238 0.745 -3.055 0.725 2.541 1.350
C9 -0.715 0.623 3.251 0.821 1.833 2.459
S10 -0.557 0.079 -0.912 1.346 0.223 2.272
H11 3.390 -0.314 0.853 -2.729 -0.596 -2.547
H12 -0.437 2.010 2.350 -1.178 -1.685 -3.147
H13 -0.855 -0.177 -0.882 -1.269 0.489 0.601
H14 0.874 2.108 -1.848 -2.240 -1.059 0.955
H15 0.994 0.804 0.013 -2.987 0.027 -0.249
H16 0.372 0.612 -0.204 0.090 -2.766 0.523
H17 0.243 -0.632 -1.252 0.815 -2.837 -1.627
H18 1.247 -0.884 0.207 2.565 -1.080 0.026
H19 2.288 3.301 -8.323 2.002 -0.299 -1.311
H20 -0.094 0.273 0.983 1.292 2.065 -0.845
H21 -0.372 0.832 0.985 0.426 3.528 1.097
H22 0.081 -0.322 -0.220 0.564 2.216 3.445

C=C[C@H](C=O)/C=C\[SiH3]

Energy above the relaxed shape: 1.173 eV

atom Fx Fy Fz x y z
C1 -0.003 0.022 -0.036 -0.930 -1.363 -1.887
C2 0.052 -0.024 0.095 -0.803 -0.099 -1.486
C3 0.471 -0.628 -0.261 -0.766 0.323 -0.039
C4 1.788 -17.016 -4.483 -2.093 0.995 0.273
O5 -2.059 18.466 4.875 -2.208 2.015 0.541
C6 -0.147 -0.075 -0.027 0.399 1.227 0.244
C7 0.038 0.010 0.021 1.551 0.861 0.819
Si8 -0.030 -0.018 0.002 2.059 -0.819 1.425
H9 -0.013 -0.008 -0.001 -0.964 -1.615 -2.936
H10 0.006 0.008 0.002 -0.991 -2.176 -1.175
H11 0.008 -0.008 -0.011 -0.735 0.699 -2.217
H12 0.032 -0.025 -0.012 -0.727 -0.581 0.572
H13 -0.232 -0.766 -0.163 -2.970 0.332 0.170
H14 0.034 0.031 0.000 0.256 2.255 -0.069
H15 0.022 0.021 0.007 2.293 1.647 0.934
H16 0.005 0.002 -0.010 2.351 -0.764 2.872
H17 0.009 0.002 -0.003 3.286 -1.246 0.725
H18 0.018 0.007 0.005 1.009 -1.832 1.195

C=C[C@H](OC(=O)C[S@@](C)=O)SC

Energy above the relaxed shape: 1.294 eV

atom Fx Fy Fz x y z
C1 0.513 1.035 -1.082 -0.281 1.574 -2.795
C2 -0.476 -0.106 2.953 -0.643 0.317 -2.733
C3 1.932 0.049 1.186 -0.870 -0.416 -1.442
O4 0.164 0.596 -1.617 -0.716 0.457 -0.256
C5 -3.099 -2.386 2.366 -1.347 0.168 0.847
O6 2.848 3.499 -0.974 -2.137 -0.822 1.041
C7 -1.561 -3.689 0.183 -0.975 1.154 2.015
S8 -2.639 -0.744 3.972 0.701 0.664 2.621
C9 2.305 -0.571 0.536 0.335 -1.113 2.848
O10 1.883 0.175 -2.711 1.701 0.836 1.626
S11 -1.905 -0.861 -0.061 0.360 -1.757 -1.190
C12 2.943 -1.970 -2.371 1.821 -0.855 -1.256
H13 -0.030 -0.131 -0.071 -0.083 2.196 -1.933
H14 0.015 0.299 0.422 -0.146 1.972 -3.801
H15 -0.192 -0.909 -1.612 -0.866 -0.275 -3.553
H16 -1.313 -0.649 -0.051 -1.808 -0.879 -1.361
H17 1.962 0.410 -1.531 -1.803 1.022 2.843
H18 -0.129 1.951 -0.657 -0.795 2.123 1.698
H19 -0.538 0.261 -0.194 -0.498 -1.304 3.507
H20 -0.313 0.057 0.133 0.285 -1.612 1.877
H21 -1.027 0.788 -0.891 1.239 -1.547 3.407
H22 0.165 -0.336 0.302 1.935 -0.357 -2.232
H23 -1.558 1.447 -0.422 2.680 -1.644 -1.121
H24 0.049 1.786 2.190 1.951 -0.159 -0.522

C=C/C=C/N[C@H](S)C=C

Energy above the relaxed shape: 4.135 eV

atom Fx Fy Fz x y z
C1 10.036 -8.306 -8.556 -3.226 -2.251 1.078
C2 -3.848 3.977 3.229 -1.949 -2.202 0.414
C3 3.567 -8.846 -5.003 -1.123 -0.940 0.330
C4 -2.367 -2.185 1.607 0.116 -1.011 -0.312
N5 4.916 -1.262 -4.967 1.034 -0.034 -0.343
C6 -4.128 6.016 4.012 0.728 1.235 -0.229
S7 -0.644 -2.597 0.967 -0.485 2.128 -1.508
C8 -4.203 2.424 -0.824 1.780 2.284 -0.061
C9 7.032 -3.391 -0.084 2.985 1.938 -0.018
H10 -5.105 11.072 6.552 -3.507 -1.540 1.498
H11 -1.716 -2.482 0.358 -3.620 -3.180 1.069
H12 1.473 -2.254 -1.447 -1.636 -3.126 0.138
H13 -2.555 6.538 3.644 -1.386 -0.177 0.802
H14 -0.840 0.588 -0.148 0.562 -1.982 -0.602
H15 -1.405 -1.133 2.234 1.688 -0.028 -1.239
H16 0.105 0.387 -1.676 0.189 1.284 0.802
H17 1.003 1.446 -0.439 -1.428 1.068 -1.332
H18 0.189 -2.312 0.173 1.484 3.408 -0.060
H19 -0.753 -0.386 -0.050 3.850 2.620 0.082
H20 -0.756 2.703 0.414 3.304 0.788 -0.126

C=CC[C@](N)(O)CC(=O)O

Energy above the relaxed shape: 10.940 eV

atom Fx Fy Fz x y z
C1 15.188 32.733 -9.946 -0.428 2.731 -1.297
C2 -15.070 -25.533 1.059 -0.945 1.833 -1.016
C3 1.279 -1.023 7.310 -0.445 0.940 -0.122
C4 2.430 -3.905 -1.716 0.247 -0.269 -0.428
N5 5.901 -13.492 8.569 1.413 0.107 -1.009
O6 -3.014 0.785 6.605 -0.392 -1.228 -1.469
C7 0.564 -1.991 -12.006 0.663 -1.200 1.000
C8 -5.759 -4.289 5.553 -0.386 -1.737 1.614
O9 1.318 0.843 -0.830 -1.547 -1.974 1.301
O10 0.212 0.857 -1.468 -0.003 -2.179 2.902
H11 -0.644 -2.634 0.175 0.268 3.511 -0.756
H12 -0.834 -2.571 1.509 -0.522 3.514 -2.236
H13 0.887 1.655 2.034 -1.581 1.215 -1.863
H14 -4.881 -1.748 2.178 -1.073 0.619 0.574
H15 0.827 0.751 -2.103 0.066 1.325 0.846
H16 -2.608 3.820 1.195 2.064 -0.847 -1.358
H17 -0.155 9.842 -10.257 1.433 0.682 -1.611
H18 1.531 -0.363 -4.034 -1.103 -1.453 -0.628
H19 4.827 4.460 4.629 1.209 -0.672 1.544
H20 -1.434 2.164 1.110 1.310 -2.114 0.528
H21 -0.566 -0.363 0.431 -0.790 -2.609 3.219